Calculated deprotonation enthalpies of CSc1cccc(S(=O)(=O)NCCl)c1 (gas phase, 298.15 K, from a machine-learned potential, ±2 kJ/mol)

ion formed,atom,deprotonation enthalpy (kJ/mol)
CSc1cccc(S(=O)(=O)[N-]CCl)c1,N,1380.6